Calculated conformers (isolated molecules, atoms numbered as in the SMILES, hydrogens last, machine-learned potential, ±0.004 eV):

N#CCC(=O)Nc1cccc(CO)c1:

conformer: shape | relative energy (eV)
1: C2-C3-C4-O5 -179°; C3-C4-N6-C7 180°; C4-N6-C7-C8 -179°; C10-C11-C12-O13 39°; C11-C12-O13-H23 59° | 0.000
2: C2-C3-C4-O5 -179°; C3-C4-N6-C7 179°; C4-N6-C7-C8 0°; C10-C11-C12-O13 141°; C11-C12-O13-H23 -61° | 0.001
3: C2-C3-C4-O5 -180°; C3-C4-N6-C7 180°; C4-N6-C7-C8 0°; C10-C11-C12-O13 -172°; C11-C12-O13-H23 -177° | 0.021
4: C2-C3-C4-O5 178°; C3-C4-N6-C7 180°; C4-N6-C7-C8 180°; C10-C11-C12-O13 0°; C11-C12-O13-H23 179° | 0.027

N#CCC(=O)Nc1cccc(N)c1:

1: C2-C3-C4-O5 179°; C3-C4-N6-C7 -179°; C4-N6-C7-C8 177°; C10-C11-N12-H20 -158° | 0.000
2: C2-C3-C4-O5 -180°; C3-C4-N6-C7 180°; C4-N6-C7-C8 1°; C10-C11-N12-H20 156° | 0.028
3: C2-C3-C4-O5 -44°; C3-C4-N6-C7 176°; C4-N6-C7-C8 3°; C10-C11-N12-H20 155° | 0.199

N#CCC(=O)Nc1cccc(S)c1:

1: C2-C3-C4-O5 -179°; C3-C4-N6-C7 180°; C4-N6-C7-C8 -180°; C10-C11-S12-H20 -179° | 0.000
2: C2-C3-C4-O5 -177°; C3-C4-N6-C7 180°; C4-N6-C7-C8 179°; C10-C11-S12-H20 0° | 0.015
3: C2-C3-C4-O5 179°; C3-C4-N6-C7 -179°; C4-N6-C7-C8 0°; C10-C11-S12-H20 1° | 0.021

N#CCC(=O)Nc1cccc([N+](=O)[O-])c1:

1: C2-C3-C4-O5 -179°; C3-C4-N6-C7 -180°; C4-N6-C7-C8 0°; C10-C11-N12-O13 -1° | 0.000
2: C2-C3-C4-O5 -179°; C3-C4-N6-C7 180°; C4-N6-C7-C8 179°; C10-C11-N12-O13 180° | 0.015
3: C2-C3-C4-O5 0°; C3-C4-N6-C7 180°; C4-N6-C7-C8 0°; C10-C11-N12-O13 -179° | 0.158